Conformers, computed (isolated molecules, atoms numbered as in the SMILES, hydrogens last, ±0.1 kcal/mol):

**CC(C)[C@@H]1[C@@H](B(O)O)C[C@@H]1Cl**

| conformer | shape | energy above the lowest (kcal/mol) |
| --- | --- | --- |
| 1 | C1-C2-C4-C5 175°; C4-C5-B6-O7 41°; C5-B6-O7-H21 179°; C5-B6-O8-H22 0° | 0.00 |
| 2 | C1-C2-C4-C5 -63°; C4-C5-B6-O7 62°; C5-B6-O7-H21 -179°; C5-B6-O8-H22 178° | 2.71 |
| 3 | C1-C2-C4-C5 175°; C4-C5-B6-O7 44°; C5-B6-O7-H21 -2°; C5-B6-O8-H22 0° | 3.04 |

**CC(C)[C@@H]1[C@@H](Cl)C[C@H]1B(O)O**

| conformer | shape | energy above the lowest (kcal/mol) |
| --- | --- | --- |
| 1 | C1-C2-C4-C5 -65°; C7-C8-B9-O10 -52°; C8-B9-O10-H24 179°; C8-B9-O11-H25 2° | 0.00 |
| 2 | C1-C2-C4-C5 -67°; C7-C8-B9-O10 -136°; C8-B9-O10-H24 -179°; C8-B9-O11-H25 179° | 1.96 |
| 3 | C1-C2-C4-C5 -67°; C7-C8-B9-O10 131°; C8-B9-O10-H24 2°; C8-B9-O11-H25 1° | 2.13 |